Acidities, computed (gas phase, 298.15 K, ±3 kJ/mol):

COc1c(NC(=O)c2ncno2)cccc1C(=O)O:

ion formed	atom	deprotonation enthalpy (kJ/mol)
COc1c([N-]C(=O)c2ncno2)cccc1C(=O)O	N	1365
COc1c(NC(=O)c2ncno2)cccc1C(=O)[O-]	O	1388

COc1c(O)cc(CCO)cc1NC(=O)C1CC2CCC2C1:

ion formed	atom	deprotonation enthalpy (kJ/mol)
COc1c([O-])cc(CCO)cc1NC(=O)C1CC2CCC2C1	O	1421
COc1c(O)cc(CCO)cc1[N-]C(=O)C1CC2CCC2C1	N	1431
COc1c(O)cc(CCO)cc1NC(=O)[C-]1CC2CCC2C1	C	1510
COc1c(O)cc(CC[O-])cc1NC(=O)C1CC2CCC2C1	O	1528

COc1c(OC(F)(F)F)cc(C(C)C)nc1Nc1cnco1:

ion formed	atom	deprotonation enthalpy (kJ/mol)
COc1c(OC(F)(F)F)cc(C(C)C)nc1[N-]c1cnco1	N	1396

COc1c(S)ccc(O)c1NC(C)=O:

ion formed	atom	deprotonation enthalpy (kJ/mol)
COc1c([S-])ccc(O)c1NC(C)=O	S	1405
COc1c(S)ccc(O)c1[N-]C(C)=O	N	1412
COc1c(S)ccc([O-])c1NC(C)=O	O	1417
[CH2-]C(=O)Nc1c(O)ccc(S)c1OC	C	1474

COc1c(S)nn(C(F)F)c1NS(=O)(=O)c1ccccc1:

ion formed	atom	deprotonation enthalpy (kJ/mol)
COc1c(S)nn(C(F)F)c1[N-]S(=O)(=O)c1ccccc1	N	1329
COc1c([S-])nn(C(F)F)c1NS(=O)(=O)c1ccccc1	S	1363

COc1c[nH]c(C=Cc2nc3c([nH]2)CCNC3)c1:

ion formed	atom	deprotonation enthalpy (kJ/mol)
COc1c[nH]c(C=Cc2nc3c([n-]2)CCNC3)c1	N	1401
COc1c[n-]c(C=Cc2nc3c([nH]2)CCNC3)c1	N	1464
COc1c[nH]c(C=Cc2nc3c([nH]2)CC[N-]C3)c1	N	1587

COc1c[nH]c(Oc2ccccc2)n1:

ion formed	atom	deprotonation enthalpy (kJ/mol)
COc1c[n-]c(Oc2ccccc2)n1	N	1420

COc1c[nH]cc1C#N:

ion formed	atom	deprotonation enthalpy (kJ/mol)
COc1c[n-]cc1C#N	N	1417

COc1c[nH]cc1NN:

ion formed	atom	deprotonation enthalpy (kJ/mol)
COc1c[n-]cc1NN	N	1481
COc1c[nH]cc1[N-]N	N	1566
COc1c[nH]cc1N[NH-]	N	1633

COc1c[nH]nc1C#N:

ion formed	atom	deprotonation enthalpy (kJ/mol)
COc1c[n-]nc1C#N	N	1402

COc1c[nH]nc1S(=O)(=O)NC(C)(c1cc[nH]c1)[N+](=O)[O-]:

ion formed	atom	deprotonation enthalpy (kJ/mol)
COc1c[n-]nc1S(=O)(=O)NC(C)(c1cc[nH]c1)[N+](=O)[O-]	N	1392
COc1c[nH]nc1S(=O)(=O)[N-]C(C)(c1cc[nH]c1)[N+](=O)[O-]	N	1396
COc1c[nH]nc1S(=O)(=O)NC(C)(c1cc[n-]c1)[N+](=O)[O-]	N	1429

COc1c[nH]nn1:

ion formed	atom	deprotonation enthalpy (kJ/mol)
COc1c[n-]nn1	N	1429